Distorted molecules: computed positions (Å) and forces (meV/Å, ±9); atoms in the order of the SMILES, hydrogens last

O=C(CBr)Cc1ccc(C(F)(F)F)cc1:

Energy above the relaxed shape: 7641 meV

atom x y z Fx Fy Fz
O1 1.720 0.112 -3.401 1534 -6397 -16075
C2 1.619 0.546 -2.434 -1057 5346 18527
C3 1.108 1.865 -1.996 6663 2694 -7667
Br4 2.424 2.874 -1.051 112 98 467
C5 1.906 -0.185 -1.081 5603 -4906 -4066
C6 0.836 -0.367 -0.250 -4533 -5818 -4816
C7 -0.273 -1.304 -0.606 1233 4849 4585
C8 -1.337 -1.235 0.259 -3646 -7958 -11717
C9 -1.399 -0.625 1.327 -11152 228 8459
C10 -2.742 -0.646 2.329 1228 351 -5933
F11 -3.246 -1.848 2.347 -727 -1079 217
F12 -2.455 -0.253 3.474 899 937 3815
F13 -3.698 0.212 1.844 391 -627 21
C14 -0.468 0.037 1.740 10893 6907 6543
C15 0.688 0.093 0.893 1977 6376 11187
H16 0.257 1.899 -1.610 -7020 78 3725
H17 1.092 2.382 -3.020 -557 -55 1497
H18 2.825 -0.029 -0.539 225 1451 34
H19 2.281 -1.281 -1.455 -1186 1956 473
H20 -0.282 -1.715 -1.493 -254 -2408 -4282
H21 -2.346 -1.755 -0.131 2375 793 951
H22 -0.275 0.535 2.908 -1077 -1471 -3746
H23 1.570 0.699 1.504 -1925 -1347 -2199

C=CC/C(=N\O)c1ccccc1:

Energy above the relaxed shape: 681 meV

atom x y z Fx Fy Fz
C1 -1.912 -2.750 -0.158 2 72 -1
C2 -1.433 -1.911 -1.075 -36 -24 40
C3 -1.556 -0.416 -0.990 29 -9 14
C4 -0.211 0.258 -1.086 23 38 -46
N5 0.384 0.476 -2.202 11 -12 -15
O6 -0.381 0.023 -3.289 -16 0 10
C7 0.506 0.693 0.132 265 182 339
C8 0.227 0.099 1.364 -18 -7 -13
C9 0.907 0.498 2.510 157 230 -342
C10 1.871 1.495 2.438 1300 1649 -1230
C11 2.243 2.186 1.205 -7767 -8127 604
C12 1.479 1.696 0.068 1700 1496 1050
H13 -2.429 -2.387 0.722 13 -9 -23
H14 -1.808 -3.819 -0.266 5 -31 -4
H15 -0.923 -2.295 -1.950 11 -3 -11
H16 -2.164 -0.056 -1.820 0 3 -10
H17 -2.045 -0.133 -0.060 -13 7 9
H18 0.172 0.265 -4.034 8 0 -5
H19 -0.507 -0.691 1.430 -5 -6 0
H20 0.685 0.024 3.456 58 62 -13
H21 2.396 1.808 3.330 -73 -123 203
H22 2.900 2.873 1.151 4488 4703 -376
H23 1.692 2.159 -0.884 -142 -91 -180

C=CC/C(CC(F)F)=N\O:

Energy above the relaxed shape: 1228 meV

atom x y z Fx Fy Fz
C1 -1.077 1.950 1.804 23 4 -35
C2 0.082 1.528 1.302 -60 14 11
C3 0.259 1.076 -0.120 12 -32 -10
C4 0.608 -0.387 -0.146 -64 48 -253
C5 -0.488 -1.410 -0.229 -878 881 2364
C6 -1.049 -1.617 -1.534 7353 -3417 -5868
F7 -1.358 -0.564 -2.255 -1777 1797 160
F8 -1.894 -2.602 -1.678 -2458 -544 789
N9 1.793 -0.859 -0.060 -78 -32 -5
O10 2.751 0.164 0.027 -81 -5 37
H11 -1.966 2.010 1.188 9 1 17
H12 -1.164 2.260 2.835 -2 -6 4
H13 0.961 1.474 1.932 20 2 9
H14 -0.662 1.232 -0.677 3 26 1
H15 1.060 1.640 -0.597 -11 -10 1
H16 -0.150 -2.346 0.209 -137 -32 -271
H17 -1.372 -1.064 0.308 151 224 1036
H18 -0.067 -2.075 -2.264 -2036 1107 2020
H19 3.570 -0.332 0.083 13 -25 -5

O=C(CO)CO:

Energy above the relaxed shape: 2076 meV

atom x y z Fx Fy Fz
O1 0.914 0.294 1.196 -329 -944 -1893
C2 0.247 -0.035 0.178 -4360 3377 9477
C3 -1.273 0.151 0.394 -66 -1703 -1269
O4 -1.635 0.435 1.685 2025 411 2025
C5 0.807 -0.310 -0.979 -7787 -2295 -8555
O6 2.013 -0.245 -1.018 11217 -597 -1851
H7 -1.824 -0.768 0.075 440 554 -21
H8 -1.583 0.954 -0.248 -142 456 -618
H9 -0.760 0.568 2.188 -1713 -251 -1049
H10 0.411 0.361 -1.826 -560 -116 1174
H11 0.312 -1.273 -1.453 901 808 1166
H12 2.420 0.016 -0.217 374 299 1417

CS(=O)(=O)/C=C(/CF)C1CC1:

Energy above the relaxed shape: 756 meV

atom x y z Fx Fy Fz
C1 -2.185 0.938 -1.380 -1972 -2143 -1335
S2 -0.630 1.310 -1.942 3423 1173 -241
O3 -0.612 2.669 -2.486 -338 -1839 740
O4 -0.068 0.221 -2.729 -1020 812 486
C5 0.288 1.381 -0.370 -946 3882 -2170
C6 0.702 0.395 0.352 15 -1217 1116
C7 1.464 0.674 1.591 -1593 17 1225
F8 1.426 1.980 1.983 -61 692 -157
C9 0.406 -0.988 0.043 1004 -1731 -1378
C10 1.212 -2.074 0.735 -974 -2137 -877
C11 -0.277 -1.911 0.992 1212 963 431
H12 -2.822 0.798 -2.266 190 419 -14
H13 -2.593 1.709 -0.795 -274 872 897
H14 -2.236 -0.064 -0.936 449 444 398
H15 0.502 2.440 -0.090 -213 -1028 -314
H16 1.090 0.104 2.440 -330 -217 -47
H17 2.453 0.398 1.500 2328 -542 -517
H18 0.264 -1.235 -1.013 -90 483 437
H19 1.462 -3.026 0.135 -161 1915 1009
H20 1.851 -1.840 1.560 342 56 89
H21 -0.966 -2.599 0.635 -900 -1146 -829
H22 -0.591 -1.455 1.890 -92 273 1053

CC(=O)N[C@@H](C[SiH3])OC(C)=O:

Energy above the relaxed shape: 6707 meV

atom x y z Fx Fy Fz
C1 3.411 -0.683 0.661 2584 9307 -7205
C2 2.393 0.161 -0.213 2910 -3966 3331
O3 2.702 1.205 -0.620 48 3565 -1862
N4 1.213 -0.501 -0.263 6948 -665 679
C5 0.187 0.156 -0.568 -7610 2585 -10023
C6 -0.763 -0.756 -1.445 -1881 -1413 -204
Si7 -2.558 0.029 -1.907 3242 -2114 -2839
O8 -0.530 0.830 0.339 -77 4370 471
C9 -0.879 0.263 1.362 -7087 -8301 8029
C10 -1.963 0.873 2.373 4624 2957 -1989
O11 -0.883 -1.014 1.638 2358 3400 -2070
H12 3.563 -0.267 1.506 150 2117 6398
H13 4.572 -0.278 0.201 -3167 -1057 822
H14 3.507 -1.578 0.498 136 -9620 -943
H15 1.268 -1.183 0.405 -1167 -2399 1557
H16 0.216 1.010 -1.373 1867 -1477 1483
H17 -0.334 -1.012 -2.490 -130 509 1910
H18 -0.902 -1.734 -0.856 21 1209 -1087
H19 -3.249 0.232 -0.778 -2008 432 2655
H20 -3.208 -0.845 -2.992 240 408 967
H21 -2.270 1.269 -2.585 63 740 -180
H22 -2.153 0.562 3.339 2 -2249 1332
H23 -2.800 1.283 1.954 -2257 344 -1700
H24 -1.436 1.781 2.599 192 1314 466